# Calculated bond dissociation enthalpy by substituent (isolated molecules, 298.15 K, ±0.02 eV)

| substituent | molecule | product | bond dissociation enthalpy (eV) |
| --- | --- | --- | --- |
| bromo | CC(C)c1ccccc1Br | CC(C)c1c[c]ccc1Br + [H] | 4.899 |
| carboxy | CC(C)c1ccccc1C(=O)O | CC(C)c1c[c]ccc1C(=O)O + [H] | 4.875 |
| cyclopropyl | CC(C)c1ccccc1C1CC1 | CC(C)c1c[c]ccc1C1CC1 + [H] | 4.880 |
| hydroxy | CC(C)c1ccccc1O | CC(C)c1c[c]ccc1O + [H] | 4.915 |
| carbamoyl | CC(C)c1ccccc1C(N)=O | CC(C)c1c[c]ccc1C(N)=O + [H] | 4.878 |
| tert-butyl | CC(C)c1ccccc1C(C)(C)C | CC(C)c1c[c]ccc1C(C)(C)C + [H] | 4.886 |
| methylthio | CSc1ccccc1C(C)C | CSc1cc[c]cc1C(C)C + [H] | 4.879 |
| trifluoromethyl | CC(C)c1ccccc1C(F)(F)F | CC(C)c1c[c]ccc1C(F)(F)F + [H] | 4.889 |